Geometry and vibrations, calculated (isolated molecules, Å, at the energy minimum):

CC(=O)C/C(O)=C/C(=O)O, C6H8O4:

Harmonic vibrations (cm^-1): 20, 47, 104, 132, 141, 207, 233, 329, 399, 422, 484, 527, 565, 598, 660, 738, 760, 808, 830, 892, 904, 949, 985, 1041, 1057, 1160, 1165, 1214, 1260, 1305, 1350, 1399, 1432, 1469, 1479, 1485, 1488, 1685, 1728, 1780, 3047, 3068, 3122, 3152, 3169, 3253, 3335, 3774
Zero-point energy: 366 kJ/mol
Entropy at 298.15 K (vibrations below 60 cm^-1 counted as 60): 419.9 J/(mol K)
Rotational constants (GHz): 2.815, 0.684, 0.608

18
CC(=O)C/C(O)=C/C(=O)O C6H8O4
O -1.110 -0.875 0.403
O 2.191 1.393 1.015
H 1.268 -1.633 0.760
H 2.025 -0.592 -0.479
H 0.590 0.362 -2.182
O -1.628 0.769 -3.353
H 1.300 -0.586 3.151
C -1.592 0.223 -2.130
O -2.623 -0.090 -1.544
H -0.203 0.079 2.541
H 1.027 1.170 3.251
C -0.260 0.052 -1.600
C -0.095 -0.483 -0.366
C 0.862 0.280 2.653
C 1.244 -0.658 0.273
C 1.500 0.445 1.304
H -2.561 0.837 -3.592
H -1.935 -0.692 -0.106

O=C(O)c1ncc(/C=N\O)nn1, C5H4N4O3:

Harmonic vibrations (cm^-1): 31, 68, 93, 150, 233, 239, 322, 369, 378, 406, 479, 523, 572, 614, 655, 696, 734, 735, 819, 849, 869, 920, 959, 986, 1069, 1119, 1172, 1219, 1310, 1337, 1368, 1389, 1400, 1452, 1559, 1587, 1693, 1859, 3205, 3254, 3658, 3834
Zero-point energy: 276 kJ/mol
Entropy at 298.15 K (vibrations below 60 cm^-1 counted as 60): 416.6 J/(mol K)
Rotational constants (GHz): 3.054, 0.481, 0.416

16
O=C(O)c1ncc(/C=N\O)nn1 C5H4N4O3
C -3.086 -0.198 -0.771
N -0.976 -1.104 0.084
H 0.862 -1.721 0.769
H -2.943 1.602 -1.273
C 0.894 0.359 0.134
N 0.172 1.368 -0.365
C 2.288 0.748 0.381
O -3.685 -1.221 -0.630
H 2.524 1.773 0.131
N 3.276 0.080 0.844
H 3.785 -1.581 1.485
C -1.620 -0.048 -0.414
O 2.951 -1.234 1.158
O -3.633 0.919 -1.257
C 0.298 -0.898 0.363
N -1.104 1.156 -0.640

C#C[C@@H](C=C)O/C=C\c1ccc(C(F)(F)F)cc1, C14H11F3O:

Harmonic vibrations (cm^-1): 8, 13, 31, 58, 63, 87, 107, 144, 165, 176, 207, 261, 283, 322, 345, 357, 408, 412, 420, 471, 548, 554, 581, 585, 607, 610, 642, 655, 678, 685, 743, 750, 774, 803, 831, 852, 866, 901, 937, 967, 977, 987, 995, 1011, 1026, 1036, 1092, 1104, 1131, 1135, 1172, 1203, 1210, 1229, 1274, 1319, 1336, 1345, 1352, 1360, 1382, 1440, 1450, 1462, 1558, 1616, 1665, 1694, 1705, 2177, 3077, 3154, 3173, 3176, 3182, 3193, 3204, 3211, 3243, 3250, 3459
Zero-point energy: 560 kJ/mol
Entropy at 298.15 K (vibrations below 60 cm^-1 counted as 60): 556.2 J/(mol K)
Rotational constants (GHz): 1.188, 0.141, 0.138

29
C#C[C@@H](C=C)O/C=C\c1ccc(C(F)(F)F)cc1 C14H11F3O
H -0.932 3.347 0.787
H -1.347 0.124 -0.480
H 2.996 4.472 0.436
C 2.173 4.101 1.029
F -1.769 -5.045 -2.784
C 0.034 3.264 3.825
C 0.789 0.679 1.308
H 2.191 4.285 2.094
F -3.209 -3.462 -3.051
C 1.168 3.444 0.458
H -2.539 -1.253 -2.131
C 0.165 -1.350 -0.071
O -0.198 1.497 0.856
C -1.899 -3.730 -2.997
C -1.201 -2.918 -1.950
C 0.006 3.100 2.632
H 1.758 -1.118 1.376
C 0.937 -0.591 0.909
C -0.069 -3.423 -1.319
C -0.982 -0.862 -0.715
H 1.458 1.109 2.042
C 0.600 -2.643 -0.389
H 0.046 3.411 4.876
C -1.654 -1.639 -1.646
H 1.157 3.261 -0.610
H 0.280 -4.419 -1.548
F -1.407 -3.489 -4.223
C -0.027 2.887 1.183
H 1.477 -3.040 0.104

Cc1ccc([C@@H]2CC[C@H]2C(=O)O)cc1, C12H14O2:

Harmonic vibrations (cm^-1): 18, 27, 29, 70, 84, 154, 177, 196, 278, 314, 324, 371, 413, 449, 501, 542, 574, 606, 645, 654, 719, 743, 754, 808, 828, 835, 857, 919, 941, 961, 963, 991, 1005, 1032, 1040, 1048, 1065, 1086, 1108, 1134, 1169, 1204, 1218, 1235, 1242, 1247, 1251, 1266, 1274, 1310, 1325, 1342, 1377, 1417, 1430, 1441, 1490, 1495, 1502, 1511, 1557, 1620, 1666, 1808, 3038, 3054, 3067, 3073, 3084, 3104, 3126, 3130, 3146, 3165, 3168, 3182, 3190, 3766
Zero-point energy: 616 kJ/mol
Entropy at 298.15 K (vibrations below 60 cm^-1 counted as 60): 481.7 J/(mol K)
Rotational constants (GHz): 1.412, 0.376, 0.317

28
Cc1ccc([C@@H]2CC[C@H]2C(=O)O)cc1 C12H14O2
H -0.314 -1.693 -0.997
C 1.422 0.955 0.172
H 3.506 0.937 0.682
H -1.327 0.780 -1.519
C -3.075 -0.737 -0.187
O -2.977 -1.224 -1.285
H 4.888 -1.015 0.717
H -4.586 -1.754 0.223
H -3.224 2.118 1.318
H 4.138 -2.609 0.609
O -4.050 -1.092 0.677
H -0.779 2.465 0.980
C 2.671 0.352 0.317
C -1.022 0.849 -0.472
C -1.334 2.262 0.065
C 0.522 -1.117 -0.619
C -2.197 0.328 0.383
C 2.862 -0.988 -0.001
H -1.225 3.101 -0.618
H -1.870 0.038 1.382
H 4.667 -1.785 -0.852
H -3.441 1.931 -0.436
H 1.307 2.001 0.423
C 0.332 0.231 -0.297
H 1.888 -2.760 -0.722
C -2.760 1.774 0.398
C 1.764 -1.714 -0.469
C 4.213 -1.634 0.129